Electron affinities of radicals (computed, isolated molecules, 298.15 K, ±2 kJ/mol):

| radical | anion | electron affinity (kJ/mol) |
| --- | --- | --- |
| [CH2]S(=O)(=O)c1conn1 | [CH2-]S(=O)(=O)c1conn1 | 274 |